Bond strengths, computed (gas phase, 298.15 K, from a machine-learned potential, ±2 kJ/mol):

C#CCCCOc1ccccc1

bond	radicals formed	bond dissociation enthalpy (kJ/mol)
C-O	C#CCC[CH2] + [O]c1ccccc1 (phenoxy radical)	284.7
C-C	C#C[CH2] + [CH2]COc1ccccc1	335.6
C-C	C#CC[CH2] + [CH2]Oc1ccccc1	374.8
C-H	C#C[CH]CCOc1ccccc1 + [H] (hydrogen atom)	375.6
C-H	C#CCC[CH]Oc1ccccc1 + [H] (hydrogen atom)	404.4
C-H	C#CC[CH]COc1ccccc1 + [H] (hydrogen atom)	426.7
C-O	C#CCCC[O] + [c]1ccccc1 (phenyl radical)	426.8
C-H	C#CCCCOc1c[c]ccc1 + [H] (hydrogen atom)	470.2
C-H	C#CCCCOc1[c]cccc1 + [H] (hydrogen atom)	471.1
C-H	C#CCCCOc1cc[c]cc1 + [H] (hydrogen atom)	475.6
C-C	[C]#C + [CH2]CCOc1ccccc1	526.2
C-H	[C]#CCCCOc1ccccc1 + [H] (hydrogen atom)	557.0

C#CCCCS(C)=O

bond	radicals formed	bond dissociation enthalpy (kJ/mol)
C-S	C#CCCC[S]=O + [CH3] (methyl radical)	227.8
C-S	C#CCC[CH2] + C[S]=O	230.0
C-C	C#C[CH2] + [CH2]CS(C)=O	325.4
C-H	C#C[CH]CCS(C)=O + [H] (hydrogen atom)	374.6
C-C	C#CC[CH2] + [CH2]S(C)=O	381.4
C-H	C#CC[CH]CS(C)=O + [H] (hydrogen atom)	410.6
C-H	C#CCC[CH]S(C)=O + [H] (hydrogen atom)	411.7
C-H	C#CCCCS([CH2])=O + [H] (hydrogen atom)	423.7
C-C	[C]#C + [CH2]CCS(C)=O	526.1
C-H	[C]#CCCCS(C)=O + [H] (hydrogen atom)	557.1

C#CCCCc1ccc(C)cc1

bond	radicals formed	bond dissociation enthalpy (kJ/mol)
C-C	C#CC[CH2] + [CH2]c1ccc(C)cc1	330.2
C-C	C#C[CH2] + [CH2]Cc1ccc(C)cc1	334.6
C-H	C#CCC[CH]c1ccc(C)cc1 + [H] (hydrogen atom)	372.0
C-H	C#CCCCc1ccc([CH2])cc1 + [H] (hydrogen atom)	373.7
C-H	C#C[CH]CCc1ccc(C)cc1 + [H] (hydrogen atom)	376.2
C-H	C#CC[CH]Cc1ccc(C)cc1 + [H] (hydrogen atom)	420.6
C-C	C#CCCCc1cc[c]cc1 + [CH3] (methyl radical)	432.0
C-C	C#CCC[CH2] + Cc1cc[c]cc1	434.8
C-H	C#CCCCc1[c]cc(C)cc1 + [H] (hydrogen atom)	469.5
C-H	C#CCCCc1c[c]c(C)cc1 + [H] (hydrogen atom)	469.8
C-C	[C]#C + [CH2]CCc1ccc(C)cc1	527.8
C-H	[C]#CCCCc1ccc(C)cc1 + [H] (hydrogen atom)	556.4

C#CCCF

bond	radicals formed	bond dissociation enthalpy (kJ/mol)
C-C	C#C[CH2] + [CH2]F	337.6
C-H	C#C[CH]CF + [H] (hydrogen atom)	378.9
C-H	C#CC[CH]F + [H] (hydrogen atom)	421.0
C-F	C#CC[CH2] + [F] (fluorine atom)	474.5
C-C	[C]#C + [CH2]CF	525.1
C-H	[C]#CCCF + [H] (hydrogen atom)	558.6